Vibrations of C=CO[C@@H](/C=C/[N+](=O)[O-])S(C)(=O)=O, C6H9NO5S, calculated (isolated molecules, harmonic):

Frequencies (harmonic, cm-1): 33, 36, 49, 73, 94, 128, 152, 174, 204, 231, 233, 267, 305, 321, 378, 444, 499, 527, 573, 620, 672, 693, 720, 778, 839, 870, 892, 917, 953, 972, 974, 993, 999, 1049, 1153, 1173, 1205, 1247, 1260, 1294, 1342, 1350, 1366, 1385, 1390, 1435, 1455, 1463, 1595, 1702, 1712, 3022, 3064, 3171, 3177, 3182, 3208, 3214, 3273, 3282
Zero-point energy: 99.8 kcal/mol
Entropy at 298.15 K (vibrations below 60 cm^-1 counted as 60): 501.7 J/(mol K)
Rotational constants (GHz): 0.966, 0.454, 0.344